**Calculated conformers (gas phase, atoms numbered as in the SMILES, hydrogens last, ±0.1 kcal/mol)**

CC[C@H]1C[C@@H](F)CO1

conformer,shape,relative energy (kcal/mol)
1,C1-C2-C3-C4 -178°,0.00
2,C1-C2-C3-C4 66°,0.21
3,C1-C2-C3-C4 -60°,0.65
4,C1-C2-C3-C4 -179°,0.68

Nc1ccc(CSSCS)cc1

conformer,shape,relative energy (kcal/mol)
1,H13-N1-C2-C3 157°; C4-C5-C6-S7 -98°; C5-C6-S7-S8 57°; C6-S7-S8-C9 -89°; S7-S8-C9-S10 169°,0.00
2,H13-N1-C2-C3 157°; C4-C5-C6-S7 -75°; C5-C6-S7-S8 -56°; C6-S7-S8-C9 88°; S7-S8-C9-S10 176°,0.08
3,H13-N1-C2-C3 157°; C4-C5-C6-S7 78°; C5-C6-S7-S8 56°; C6-S7-S8-C9 -90°; S7-S8-C9-S10 172°,0.19
4,H13-N1-C2-C3 -25°; C4-C5-C6-S7 -100°; C5-C6-S7-S8 57°; C6-S7-S8-C9 -89°; S7-S8-C9-S10 -174°,0.21

O=C([C@H](/C=N/O)c1nnsn1)N1CCc2nsnc21

conformer,shape,relative energy (kcal/mol)
1,O1-C2-C3-C4 13°; C2-C3-C4-N5 122°; C4-N5-O6-H22 -179°; C2-C3-C7-N8 -169°; O1-C2-N12-C13 5°,0.00
2,O1-C2-C3-C4 102°; C2-C3-C4-N5 0°; C4-N5-O6-H22 176°; C2-C3-C7-N8 101°; O1-C2-N12-C13 -8°,0.77
3,O1-C2-C3-C4 -117°; C2-C3-C4-N5 21°; C4-N5-O6-H22 -180°; C2-C3-C7-N8 -14°; O1-C2-N12-C13 -1°,0.88
4,O1-C2-C3-C4 -114°; C2-C3-C4-N5 103°; C4-N5-O6-H22 -179°; C2-C3-C7-N8 -19°; O1-C2-N12-C13 -6°,1.11

C[C@H]1CC[C@@H]2CC[C@H]2CO[C@H]1N(C)C

conformer,shape,relative energy (kcal/mol)
1,O10-C11-N12-C13 -65°,0.00
2,O10-C11-N12-C13 -176°,1.44
3,O10-C11-N12-C13 30°,2.09
4,O10-C11-N12-C13 52°,2.57
5,O10-C11-N12-C13 -53°,3.39

CC(=O)N[C@H]1C[C@H](C(C)C)OC1=O

conformer,shape,relative energy (kcal/mol)
1,C1-C2-N4-C5 172°; C2-N4-C5-C6 75°; C6-C7-C8-C9 69°,0.00
2,C1-C2-N4-C5 171°; C2-N4-C5-C6 73°; C6-C7-C8-C9 -53°,0.18
3,C1-C2-N4-C5 172°; C2-N4-C5-C6 74°; C6-C7-C8-C9 -54°,0.19
4,C1-C2-N4-C5 170°; C2-N4-C5-C6 75°; C6-C7-C8-C9 61°,1.87
5,C1-C2-N4-C5 171°; C2-N4-C5-C6 74°; C6-C7-C8-C9 -60°,2.64

CC(=O)N[C@H]1C[C@@H](C(C)C)OC1=O

conformer,shape,relative energy (kcal/mol)
1,C1-C2-N4-C5 172°; C2-N4-C5-C6 73°; C6-C7-C8-C9 -61°,0.00
2,C1-C2-N4-C5 170°; C2-N4-C5-C6 76°; C6-C7-C8-C9 -60°,0.05
3,C1-C2-N4-C5 172°; C2-N4-C5-C6 73°; C6-C7-C8-C9 -64°,0.68
4,C1-C2-N4-C5 172°; C2-N4-C5-C6 74°; C6-C7-C8-C9 -175°,0.87
5,C1-C2-N4-C5 171°; C2-N4-C5-C6 75°; C6-C7-C8-C9 61°,0.89